## Computed electron affinities of radicals (isolated molecules, 298.15 K, from a machine-learned potential, ±2 kJ/mol)

radical,anion,electron affinity (kJ/mol)
NC(=O)c1nc2ccc([O])cc2[nH]1,NC(=O)c1nc2ccc([O-])cc2[nH]1,244
[NH]C(=O)c1nc2ccc(O)cc2[nH]1,[NH-]C(=O)c1nc2ccc(O)cc2[nH]1,324
NC(=O)C1=Nc2ccc(O)cc2[N]1,NC(=O)c1nc2ccc(O)cc2[n-]1,324